Bonds broken and formed, calculated (gas phase, 298.15 K, bond dissociation enthalpies in kJ/mol, machine-learned potential, ±2 kJ/mol)

OC(O)Cc1ccc(F)cc1 + BrBr (bromine) → Br (hydrogen bromide) + OC(O)(Br)Cc1ccc(F)cc1; broken H-C in OC(O)Cc1ccc(F)cc1 406.3, Br-Br in BrBr (bromine) 192.5; formed H-Br in Br (hydrogen bromide) 364.7, C-Br in OC(O)(Br)Cc1ccc(F)cc1 297.5; ΔH 598.8 - 662.2 = -63.4 kJ/mol